Geometry and vibrations, computed (isolated molecules, Å, at the energy minimum)

C=C(C)c1ccc(C(=O)OC)s1, C9H10O2S:

Harmonic vibrations (cm^-1): 32, 67, 73, 97, 140, 163, 204, 216, 252, 291, 321, 393, 434, 435, 468, 530, 577, 590, 697, 723, 762, 766, 804, 838, 906, 923, 933, 998, 1016, 1059, 1070, 1106, 1132, 1186, 1225, 1244, 1301, 1336, 1364, 1413, 1450, 1476, 1490, 1496, 1501, 1508, 1510, 1577, 1678, 1774, 3038, 3067, 3102, 3138, 3150, 3150, 3182, 3222, 3237, 3240
Zero-point energy: 449 kJ/mol
Entropy at 298.15 K (vibrations below 60 cm^-1 counted as 60): 462.0 J/(mol K)
Rotational constants (GHz): 2.305, 0.431, 0.364

22
C=C(C)c1ccc(C(=O)OC)s1 C9H10O2S
C 2.02 -2.30 1.36
C 1.14 -1.45 1.90
C 0.91 -1.40 3.38
C 0.36 -0.51 1.09
C -0.58 0.39 1.55
C -1.17 1.15 0.52
C -0.69 0.81 -0.72
C -1.11 1.42 -1.99
O -1.95 2.28 -2.08
O -0.46 0.90 -3.04
C -0.83 1.46 -4.30
S 0.50 -0.43 -0.63
H 2.59 -2.98 1.98
H 2.20 -2.34 0.29
H 1.53 -2.14 3.88
H -0.14 -1.62 3.61
H 1.13 -0.42 3.78
H -0.82 0.50 2.59
H -1.92 1.91 0.65
H -0.64 2.53 -4.30
H -0.21 0.96 -5.03
H -1.88 1.28 -4.50

C=C(C)c1ccc(C(C)(C)C)s1, C11H16S:

Harmonic vibrations (cm^-1): 27, 48, 77, 130, 183, 212, 231, 242, 269, 292, 309, 325, 325, 377, 388, 420, 461, 493, 522, 568, 614, 615, 698, 722, 755, 818, 838, 890, 895, 932, 946, 956, 965, 1010, 1034, 1055, 1063, 1069, 1096, 1110, 1231, 1246, 1263, 1298, 1342, 1350, 1400, 1401, 1412, 1429, 1447, 1485, 1489, 1489, 1494, 1505, 1508, 1509, 1516, 1532, 1582, 1677, 3027, 3029, 3034, 3036, 3100, 3105, 3107, 3112, 3113, 3115, 3116, 3134, 3148, 3212, 3227, 3238
Zero-point energy: 631 kJ/mol
Entropy at 298.15 K (vibrations below 60 cm^-1 counted as 60): 471.4 J/(mol K)
Rotational constants (GHz): 1.974, 0.461, 0.408

28
C=C(C)c1ccc(C(C)(C)C)s1 C11H16S
C 1.03 3.68 -0.84
C 1.70 2.71 -0.20
C 3.08 2.94 0.34
C 1.13 1.38 0.03
C 1.70 0.33 0.69
C 0.88 -0.83 0.73
C -0.32 -0.66 0.10
C -1.45 -1.65 -0.08
C -2.74 -1.09 0.54
C -1.68 -1.91 -1.57
C -1.10 -2.96 0.61
S -0.44 0.94 -0.55
H 1.48 4.65 -0.99
H 0.03 3.53 -1.22
H 3.41 3.95 0.12
H 3.79 2.24 -0.11
H 3.12 2.79 1.42
H 2.69 0.38 1.14
H 1.17 -1.75 1.21
H -2.60 -0.89 1.61
H -3.55 -1.80 0.42
H -3.03 -0.15 0.06
H -1.97 -0.99 -2.09
H -2.48 -2.64 -1.70
H -0.78 -2.30 -2.03
H -0.20 -3.41 0.18
H -1.92 -3.67 0.48
H -0.94 -2.82 1.68

C=C(C)c1ccc(C2CCC2)s1, C11H14S:

Harmonic vibrations (cm^-1): 29, 46, 69, 107, 149, 200, 213, 239, 282, 358, 386, 425, 471, 510, 563, 582, 594, 682, 721, 724, 753, 794, 817, 867, 888, 894, 918, 932, 939, 960, 1005, 1017, 1039, 1065, 1069, 1107, 1129, 1172, 1205, 1246, 1251, 1257, 1262, 1277, 1285, 1342, 1350, 1376, 1412, 1447, 1483, 1489, 1492, 1505, 1517, 1528, 1587, 1676, 3037, 3044, 3063, 3066, 3071, 3101, 3120, 3126, 3134, 3139, 3149, 3208, 3223, 3239
Zero-point energy: 577 kJ/mol
Entropy at 298.15 K (vibrations below 60 cm^-1 counted as 60): 454.0 J/(mol K)
Rotational constants (GHz): 2.496, 0.408, 0.364

26
C=C(C)c1ccc(C2CCC2)s1 C11H14S
C -0.91 -3.73 1.03
C -1.30 -2.54 1.50
C -2.38 -2.42 2.54
C -0.71 -1.28 1.04
C -1.00 -0.01 1.48
C -0.25 1.00 0.81
C 0.61 0.50 -0.13
C 1.52 1.24 -1.03
C 1.25 1.23 -2.56
C 1.73 2.69 -2.60
C 1.44 2.78 -1.09
S 0.50 -1.22 -0.20
H -1.37 -4.64 1.39
H -0.13 -3.83 0.29
H -2.00 -1.95 3.45
H -3.21 -1.81 2.18
H -2.77 -3.40 2.80
H -1.72 0.19 2.25
H -0.34 2.05 1.03
H 2.56 0.93 -0.86
H 0.17 1.16 -2.75
H 1.77 0.49 -3.17
H 2.80 2.75 -2.80
H 1.21 3.38 -3.26
H 2.12 3.34 -0.45
H 0.42 3.11 -0.91

C=C(C)c1ccc(CCl)s1, C8H9ClS:

Harmonic vibrations (cm^-1): 25, 42, 71, 155, 169, 199, 291, 302, 358, 422, 464, 521, 557, 581, 663, 689, 726, 732, 761, 820, 899, 904, 918, 937, 1024, 1055, 1069, 1113, 1151, 1226, 1252, 1293, 1312, 1385, 1418, 1446, 1487, 1489, 1500, 1511, 1585, 1675, 3034, 3096, 3098, 3137, 3157, 3161, 3207, 3224, 3248
Zero-point energy: 386 kJ/mol
Entropy at 298.15 K (vibrations below 60 cm^-1 counted as 60): 428.3 J/(mol K)
Rotational constants (GHz): 2.499, 0.500, 0.443

19
C=C(C)c1ccc(CCl)s1 C8H9ClS
C -1.69 -0.08 -2.43
C -0.69 -0.58 -1.70
C 0.13 -1.74 -2.18
C -0.34 -0.00 -0.40
C -1.09 0.81 0.42
C -0.41 1.19 1.60
C 0.86 0.67 1.68
C 1.83 0.85 2.78
Cl 1.89 -0.56 3.90
S 1.21 -0.30 0.31
H -1.96 -0.53 -3.37
H -2.26 0.78 -2.10
H 1.18 -1.47 -2.28
H -0.22 -2.09 -3.14
H 0.08 -2.57 -1.47
H -2.10 1.10 0.19
H -0.83 1.82 2.37
H 2.85 0.98 2.41
H 1.56 1.71 3.39

C=C(C)c1ccc(COC)s1, C9H12OS:

Harmonic vibrations (cm^-1): 34, 50, 66, 123, 144, 182, 215, 238, 281, 333, 361, 425, 442, 477, 532, 577, 596, 683, 693, 722, 763, 818, 889, 900, 932, 947, 1007, 1020, 1063, 1070, 1105, 1139, 1186, 1205, 1219, 1248, 1305, 1341, 1358, 1395, 1413, 1448, 1477, 1489, 1494, 1499, 1505, 1515, 1523, 1586, 1678, 2996, 3000, 3037, 3064, 3096, 3100, 3136, 3146, 3149, 3203, 3223, 3240
Zero-point energy: 497 kJ/mol
Entropy at 298.15 K (vibrations below 60 cm^-1 counted as 60): 450.3 J/(mol K)
Rotational constants (GHz): 2.286, 0.528, 0.476

23
C=C(C)c1ccc(COC)s1 C9H12OS
C 1.95 -2.27 -1.48
C 2.07 -1.42 -0.46
C 3.23 -1.49 0.49
C 1.09 -0.36 -0.19
C 1.10 0.54 0.84
C -0.01 1.42 0.82
C -0.85 1.20 -0.23
C -2.10 1.94 -0.59
O -3.22 1.11 -0.77
C -3.61 0.46 0.42
S -0.29 -0.11 -1.21
H 1.11 -2.22 -2.17
H 2.69 -3.04 -1.65
H 3.90 -2.31 0.21
H 2.89 -1.66 1.51
H 3.80 -0.57 0.49
H 1.87 0.56 1.60
H -0.19 2.19 1.56
H -1.98 2.47 -1.54
H -2.29 2.68 0.19
H -3.83 1.19 1.20
H -4.50 -0.11 0.19
H -2.83 -0.22 0.78

C=C(C)c1ccc(Cc2ccccc2)s1, C14H14S:

Harmonic vibrations (cm^-1): 13, 27, 41, 56, 99, 143, 201, 225, 237, 268, 327, 355, 406, 411, 458, 477, 536, 539, 575, 584, 629, 654, 709, 725, 730, 755, 796, 816, 837, 860, 892, 899, 932, 936, 946, 988, 1006, 1019, 1023, 1045, 1050, 1069, 1100, 1112, 1135, 1172, 1199, 1204, 1234, 1238, 1301, 1334, 1349, 1363, 1383, 1416, 1444, 1488, 1488, 1489, 1500, 1519, 1534, 1588, 1634, 1655, 1673, 3031, 3032, 3070, 3093, 3133, 3152, 3172, 3173, 3187, 3196, 3208, 3208, 3222, 3243
Zero-point energy: 622 kJ/mol
Entropy at 298.15 K (vibrations below 60 cm^-1 counted as 60): 495.6 J/(mol K)
Rotational constants (GHz): 1.699, 0.233, 0.222

29
C=C(C)c1ccc(Cc2ccccc2)s1 C14H14S
C -3.65 2.41 1.91
C -2.33 2.35 2.12
C -1.67 3.16 3.20
C -1.46 1.50 1.30
C -1.80 0.41 0.54
C -0.69 -0.17 -0.14
C 0.49 0.48 0.12
C 1.86 0.17 -0.41
C 1.89 -1.10 -1.22
C 1.74 -1.06 -2.60
C 1.73 -2.23 -3.35
C 1.87 -3.46 -2.72
C 2.03 -3.51 -1.34
C 2.04 -2.33 -0.60
S 0.24 1.80 1.19
H -4.12 1.86 1.11
H -4.28 3.02 2.54
H -2.41 3.76 3.74
H -1.15 2.52 3.91
H -0.93 3.85 2.78
H -2.80 0.02 0.49
H -0.76 -1.04 -0.78
H 2.56 0.08 0.43
H 2.21 1.00 -1.02
H 1.62 -0.10 -3.10
H 1.61 -2.18 -4.43
H 1.86 -4.37 -3.30
H 2.14 -4.46 -0.84
H 2.16 -2.37 0.48